# Reaction energies, calculated (isolated molecules, 298.15 K, ±3 kJ/mol)

reaction	type	heat of reaction (kJ/mol)	ΔG (kJ/mol)	log10 K
CC(=O)Oc1cc(O)on1 + O[N+](=O)[O-] -> CC(=O)Oc1noc(O)c1[N+](=O)[O-] + O	nitration of the aromatic ring with nitric acid	-121.6	-112.2	19.7
O=[N+]([O-])C(Cl)CCl + C -> CC(Cl)[N+](=O)[O-] + CCl	exchange of groups with methane	3.3	-2.4	0.4
CC(=O)Oc1cc2ccc(C3CC3)cc2o1 + [H][H] -> CC(=O)Oc1cc2ccc(C(C)C)cc2o1	opening of the three-membered ring with hydrogen	-153.5	-120.7	21.1
C[Si](C)(C)N(Cc1ccccc1)C(=O)O + CN -> CNC(=O)N(Cc1ccccc1)[Si](C)(C)C + O	condensation of the acid with methylamine	-21.4	-17.3	3.0
O=P(O)(O)OC=Cc1ccc(C(F)(F)F)cc1 + BrBr -> O=P(O)(O)OC(Br)C(Br)c1ccc(C(F)(F)F)cc1	addition of bromine to the C=C bond	-102.5	-51.0	8.9
CC(C)(C)CC(O)CC=O + C#N -> CC(C)(C)CC(O)CC(O)C#N	addition of hydrogen cyanide to the carbonyl group	-55.9	-8.2	1.4
C=Cc1nccc(C(=O)OC)n1 + O -> C=Cc1nccc(C(=O)O)n1 + CO	hydrolysis of the C(=O)-O bond	9.9	5.7	-1.0